Reaction enthalpies from bond strengths (calculated, isolated molecules, 298.15 K, bond dissociation enthalpies in kJ/mol, from a machine-learned potential, ±2 kJ/mol)

C#CCC(=C)C1CC1 + F (hydrogen fluoride) → C=C(CF)C1CC1 + C#C (acetylene); broken C-C in C#CCC(=C)C1CC1 468.1, F-H in F (hydrogen fluoride) 570.3; formed C-F in C=C(CF)C1CC1 415.4, C-H in C#C (acetylene) 557.2; ΔH 1038.4 - 972.6 = 65.8 kJ/mol

CC#Cc1ccon1 + ClCl (chlorine) → Clc1ccon1 + CC#CCl; broken C-C in CC#Cc1ccon1 595.6, Cl-Cl in ClCl (chlorine) 242.0; formed C-Cl in Clc1ccon1 409.7, C-Cl in CC#CCl 458.8; ΔH 837.6 - 868.5 = -30.9 kJ/mol

O=C(O)C(Cc1cccs1)Oc1ccccc1 + Br (hydrogen bromide) → BrCc1cccs1 + O=C(O)COc1ccccc1; broken C-C in O=C(O)C(Cc1cccs1)Oc1ccccc1 273.0, Br-H in Br (hydrogen bromide) 364.7; formed C-Br in BrCc1cccs1 230.9, C-H in O=C(O)COc1ccccc1 369.6; ΔH 637.7 - 600.5 = 37.2 kJ/mol